**Geometry (calculated, gas phase, Å, at the energy minimum)**

31
C11H7ClN6O6
C -1.1115 1.1312 -0.1439
H -0.8238 0.2631 4.0371
O -0.5275 0.9515 -1.3817
H 3.7151 1.1707 -2.8410
N 2.7125 -0.4094 -2.1883
C -2.1906 1.9854 -0.0855
O -2.0362 -1.5362 -1.0358
N -0.7387 -3.1940 -0.0033
O 3.3192 2.0550 -2.7733
H -2.6667 1.6070 3.2553
N -0.5762 0.4769 0.8696
O -1.2692 -4.1955 -0.4286
O -0.0932 -3.0734 1.0257
N 1.3377 -2.1705 -1.4314
N -0.6055 -0.0673 3.1146
C 2.1030 1.9169 -2.2433
C -1.1353 0.6470 2.0723
Cl 3.7351 -2.7936 -2.2029
H 0.5697 -1.5033 2.4724
C -0.9371 -1.9072 -0.8038
C 1.7349 0.4728 -1.9662
C 0.3547 -1.2984 -1.2354
H -2.5523 2.4830 -0.9698
O 1.3866 2.8419 -1.9958
N 0.6637 -0.6631 3.0291
C -2.2398 1.4909 2.2701
C 0.4844 0.0706 -1.4938
C 2.4683 -1.6799 -1.9122
H 1.2795 -0.0433 2.5126
C -2.7565 2.1562 1.1770
H -3.6041 2.8151 1.2999
SMILES: NNc1cccc(Oc2c(C(=O)O)nc(Cl)nc2C(=O)[N+](=O)[O-])n1